Calculated acidities (isolated molecules, 298.15 K, ±0.5 kcal/mol)

CC(=O)C#CCN

ion formed: atom, deprotonation enthalpy (kcal/mol)
[CH2-]C(=O)C#CCN: C, 360.1
CC(=O)C#CC[NH-]: N, 382.6

CC(=O)CC#CCC=O

CC(=O)CC#C[CH-]C=O: C, 341.8
CC(=O)[CH-]C#CCC=O: C, 345.2
[CH2-]C(=O)CC#CCC=O: C, 359.8

CC(=O)CC#CCCN

CC(=O)[CH-]C#CCCN: C, 348.7
[CH2-]C(=O)CC#CCCN: C, 359.5
CC(=O)CC#CCC[NH-]: N, 387.8

CC(=O)CC#CCCl

CC(=O)[CH-]C#CCCl: C, 344.3
[CH2-]C(=O)CC#CCCl: C, 359.9